# Conformers (computed, gas phase, atoms numbered as in the SMILES, hydrogens last, ±0.004 eV)

## CC(=O)[C@@]1(O/C=N\O)C[C@H](NC(=O)[C@H]2C[C@@H](C#N)CCS2)C1

conformer: shape | relative energy (eV)
1: C1-C2-C4-O5 21°; C2-C4-O5-C6 78°; C4-O5-C6-N7 -17°; C6-N7-O8-H27 -179°; C9-C10-N11-C12 149°; C12 on C14 axial; C17 on C16 axial | 0.000
2: C1-C2-C4-O5 -24°; C2-C4-O5-C6 -77°; C4-O5-C6-N7 162°; C6-N7-O8-H27 179°; C9-C10-N11-C12 -55°; C12 on C14 equatorial; C17 on C16 equatorial | 0.058
3: C1-C2-C4-O5 -10°; C2-C4-O5-C6 179°; C4-O5-C6-N7 -179°; C6-N7-O8-H27 0°; C9-C10-N11-C12 -54°; C12 on C14 equatorial; C17 on C16 equatorial | 0.073
4: C1-C2-C4-O5 -22°; C2-C4-O5-C6 -81°; C4-O5-C6-N7 21°; C6-N7-O8-H27 179°; C9-C10-N11-C12 84°; C12 on C14 equatorial; C17 on C16 equatorial | 0.075
5: C1-C2-C4-O5 21°; C2-C4-O5-C6 79°; C4-O5-C6-N7 -18°; C6-N7-O8-H27 -179°; C9-C10-N11-C12 174°; C12 on C14 equatorial; C17 on C16 equatorial | 0.081

## COC[P@H]CC(=O)OC

1: C1-O2-C3-P4 76°; O2-C3-P4-C5 50°; C3-P4-C5-C6 -50°; P4-C5-C6-O7 -65°; C5-C6-O8-C9 -174° | 0.000
2: C1-O2-C3-P4 -171°; O2-C3-P4-C5 51°; C3-P4-C5-C6 79°; P4-C5-C6-O7 -69°; C5-C6-O8-C9 -178° | 0.014
3: C1-O2-C3-P4 -176°; O2-C3-P4-C5 45°; C3-P4-C5-C6 79°; P4-C5-C6-O7 -31°; C5-C6-O8-C9 178° | 0.024
4: C1-O2-C3-P4 180°; O2-C3-P4-C5 48°; C3-P4-C5-C6 180°; P4-C5-C6-O7 -115°; C5-C6-O8-C9 -179° | 0.069
5: C1-O2-C3-P4 178°; O2-C3-P4-C5 49°; C3-P4-C5-C6 -167°; P4-C5-C6-O7 22°; C5-C6-O8-C9 -178° | 0.078

## C=C(C)C/C(S)=N/C

1: C1-C2-C4-C5 121°; C2-C4-C5-S6 -59°; C4-C5-S6-H16 9° | 0.000
2: C1-C2-C4-C5 119°; C2-C4-C5-S6 -59°; C4-C5-S6-H16 -171° | 0.074
3: C1-C2-C4-C5 -10°; C2-C4-C5-S6 -71°; C4-C5-S6-H16 10° | 0.081
4: C1-C2-C4-C5 -112°; C2-C4-C5-S6 -89°; C4-C5-S6-H16 -1° | 0.132
5: C1-C2-C4-C5 -10°; C2-C4-C5-S6 -81°; C4-C5-S6-H16 178° | 0.136

## C=C(C)C/C(S)=N\C

1: C1-C2-C4-C5 -3°; C2-C4-C5-S6 -99°; C4-C5-S6-H16 177° | 0.000
2: C1-C2-C4-C5 -123°; C2-C4-C5-S6 -107°; C4-C5-S6-H16 178° | 0.012
3: C1-C2-C4-C5 -121°; C2-C4-C5-S6 61°; C4-C5-S6-H16 -8° | 0.032

## NCCNC(=O)OCCc1ccccc1

1: H16-N1-C2-C3 166°; N1-C2-C3-N4 -60°; C2-C3-N4-C5 -100°; C3-N4-C5-O6 -14°; N4-C5-O7-C8 177° | 0.000
2: H16-N1-C2-C3 -64°; N1-C2-C3-N4 58°; C2-C3-N4-C5 -101°; C3-N4-C5-O6 -6°; N4-C5-O7-C8 -179° | 0.016
3: H16-N1-C2-C3 -62°; N1-C2-C3-N4 58°; C2-C3-N4-C5 -99°; C3-N4-C5-O6 0°; N4-C5-O7-C8 -177° | 0.031
4: H16-N1-C2-C3 53°; N1-C2-C3-N4 59°; C2-C3-N4-C5 -98°; C3-N4-C5-O6 -3°; N4-C5-O7-C8 179° | 0.032
5: H16-N1-C2-C3 171°; N1-C2-C3-N4 177°; C2-C3-N4-C5 -79°; C3-N4-C5-O6 -6°; N4-C5-O7-C8 178° | 0.051

## O=C(O)c1cnco1

1: O1-C2-O3-H9 0°; O1-C2-C4-C5 -179° | 0.000
2: O1-C2-O3-H9 0°; O1-C2-C4-C5 0° | 0.006
3: O1-C2-O3-H9 180°; O1-C2-C4-C5 0° | 0.123
4: O1-C2-O3-H9 180°; O1-C2-C4-C5 179° | 0.252